**Heats of reaction (calculated, isolated molecules, 298.15 K, from a machine-learned potential, ±5 kJ/mol)**

reaction: type; heat of reaction (kJ/mol); ΔG (kJ/mol); log10 K
- O=C(NC1OOC2CCCCC21)c1cc2c(nn1)CCCC2 + ClCl -> O=C(NC1OOC2CCCCC21)c1cc2c(nn1)CCCC2Cl + Cl: chlorination of a saturated carbon; -128; -126; 22.1
- O=C(NC1OOC2CCCCC21)c1cc2c(nn1)CCCC2 + ClCl -> O=C(NC1OOC2CCCCC21)c1nnc2c(c1Cl)CCCC2 + Cl: chlorination of the aromatic ring; -102; -99; 17.3
- O=C(NC1OOC2CCCCC21)c1cc2c(nn1)CCCC2 + O[N+](=O)[O-] -> O=C(NC1OOC2CCCCC21)c1nnc2c(c1[N+](=O)[O-])CCCC2 + O: nitration of the aromatic ring with nitric acid; -88; -81; 14.2
- O=C(NC1OOC2CCCCC21)c1cc2c(nn1)CCCC2 + O -> NC1OOC2CCCCC12 + O=C(O)c1cc2c(nn1)CCCC2: hydrolysis of the C(=O)-N bond; 22; 11; -1.9
- O=C(NC1OOC2CCCCC21)c1cc2c(nn1)CCCC2 + C -> Cc1cc2c(nn1)CCCC2 + O=CNC1OOC2CCCCC21: exchange of groups with methane; 41; 22; -3.9
- O=C(NC1OOC2CCCCC21)c1cc2c(nn1)CCCC2 + ClCl -> O=C(NC1OOC2CCCCC21)c1cc2c(nn1)CC(Cl)CC2 + Cl: chlorination of a saturated carbon; -127; -124; 21.8